Calculated bonds broken and formed (gas phase, 298.15 K, bond dissociation enthalpies in kJ/mol, ±2 kJ/mol)

Fc1cccc(OCCl)c1 + BrBr (bromine) -> Br (hydrogen bromide) + Fc1cccc(OC(Cl)Br)c1: ΔH -27.8 kJ/mol
  broken: H-C in Fc1cccc(OCCl)c1 405.5, Br-Br in BrBr (bromine) 192.5
  formed: H-Br in Br (hydrogen bromide) 364.7, C-Br in Fc1cccc(OC(Cl)Br)c1 261.1

C#Cc1cnc(C2CC2)cn1 + S (hydrogen sulfide) -> C#Cc1cnc(S)cn1 + C1CC1 (cyclopropane): ΔH 38.5 kJ/mol
  broken: C-C in C#Cc1cnc(C2CC2)cn1 469.8, S-H in S (hydrogen sulfide) 380.5
  formed: C-S in C#Cc1cnc(S)cn1 357.1, C-H in C1CC1 (cyclopropane) 454.7